Computed tautomers (gas phase, 298.15 K, ±0.3 to 0.6 kcal/mol)

| tautomer A | tautomer B | ΔH (A to B) (kcal/mol) | ΔG (A to B) (kcal/mol) |
| --- | --- | --- | --- |
| N=C(S)CCN | NCCC(N)=S | -10.8 | -10.4 |
| N=C(S)CCN | NCC=C(N)S | 4.9 | 4.6 |
| CC(=O)OCC=CCC#N | C=C(O)OCC=CCC#N | 26.3 | 26.7 |
| NC(=O)c1ccc(O)s1 | NC(=O)C1C=CC(=O)S1 | -5.1 | -4.7 |
| NC(=O)c1ccc(O)s1 | NC(O)=C1C=CC(=O)S1 | 8.5 | 8.7 |
| NC(=O)c1ccc(O)s1 | N=C(O)C1=CCC(=O)S1 | 7.8 | 8.2 |
| NC(=O)c1ccc(O)s1 | N=C(O)c1ccc(O)s1 | 11.5 | 12.1 |
| CC(=O)NCNC(=O)CS(C)(=O)=O | CC(=O)NCN=C(O)CS(C)(=O)=O | 11.2 | 11.7 |
| CC(=O)NCNC(=O)CS(C)(=O)=O | CC(O)=NCNC(O)=CS(C)(=O)=O | 27.6 | 27.2 |
| CC(=O)NCNC(=O)CS(C)(=O)=O | CC(O)=NCN=C(O)CS(C)(=O)=O | 25.2 | 25.8 |
| CC(=O)NCNC(=O)CS(C)(=O)=O | CC(=O)NCNC(O)=CS(C)(=O)=O | 12.6 | 12.9 |
| COC(=O)C1CCCCC1OC | COC(O)=C1CCCCC1OC | 25.2 | 25.2 |
| CC(=S)OCc1ccco1 | C=C(S)OCc1ccco1 | 15.8 | 16.1 |
| COC(=O)C(C)CCSC | COC(O)=C(C)CCSC | 25.5 | 24.6 |
| C#Cc1cccc(NCNC(C)=O)c1 | C#Cc1cccc(NCN=C(C)O)c1 | 14.1 | 14.9 |
| C#Cc1cccc(NCNC(C)=O)c1 | C#Cc1cccc(NCNC(=C)O)c1 | 27.0 | 28.0 |